Geometry and vibrations (calculated, gas phase, Å, at the energy minimum)

C[C@@H](CCC#N)OC(=O)Cc1ccc(F)cc1, C13H14FNO2:

31
C13H14FNO2
C 2.861 2.741 0.649
C 2.208 1.643 -0.160
C 3.229 0.645 -0.681
C 2.647 -0.490 -1.532
C 1.976 -1.521 -0.738
N 1.455 -2.336 -0.105
O 1.284 0.975 0.722
C 0.098 0.595 0.199
O -0.223 0.783 -0.945
C -0.731 -0.091 1.259
C -2.015 -0.660 0.732
C -2.058 -1.970 0.259
C -3.238 -2.508 -0.242
C -4.368 -1.712 -0.263
F -5.516 -2.226 -0.741
C -4.363 -0.408 0.193
C -3.173 0.112 0.691
H 2.112 3.441 1.013
H 3.387 2.320 1.505
H 3.576 3.286 0.035
H 1.638 2.057 -0.991
H 3.937 1.197 -1.301
H 3.786 0.230 0.159
H 3.447 -0.982 -2.084
H 1.930 -0.102 -2.254
H -0.914 0.640 2.049
H -0.103 -0.870 1.690
H -1.159 -2.573 0.279
H -3.289 -3.523 -0.607
H -5.269 0.178 0.157
H -3.150 1.132 1.051

Frequencies (harmonic, cm-1): 17, 37, 48, 69, 81, 94, 122, 156, 185, 211, 224, 236, 298, 300, 365, 369, 376, 419, 423, 441, 463, 507, 538, 577, 584, 646, 692, 737, 780, 807, 830, 850, 859, 866, 907, 945, 948, 956, 960, 974, 986, 1037, 1062, 1096, 1113, 1153, 1168, 1179, 1198, 1210, 1248, 1254, 1264, 1271, 1322, 1340, 1348, 1372, 1375, 1399, 1420, 1425, 1451, 1461, 1472, 1481, 1498, 1508, 1557, 1647, 1662, 1794, 2296, 3047, 3051, 3059, 3065, 3085, 3104, 3110, 3116, 3130, 3138, 3178, 3187, 3215, 3216
Zero-point energy: 649.9 kJ/mol
Entropy at 298.15 K (vibrations below 60 cm^-1 counted as 60): 542.1 J/(mol K)
Rotational constants (GHz): 1.067, 0.228, 0.203

CC(=O)[C@@H]1C[C@@](C)(O)CN1C, C8H15NO2:

26
C8H15NO2
C -0.104 -2.038 1.784
C -0.404 -2.174 0.315
O -0.602 -3.251 -0.207
C -0.409 -0.906 -0.518
C 1.020 -0.447 -0.855
C 0.971 1.101 -0.798
C 1.827 1.648 0.329
O 1.328 1.704 -2.036
C -0.510 1.388 -0.573
N -0.974 0.239 0.186
C -2.420 0.179 0.282
H 0.078 -3.022 2.206
H -0.952 -1.571 2.285
H 0.750 -1.383 1.949
H -0.963 -1.126 -1.442
H 1.739 -0.837 -0.133
H 1.316 -0.782 -1.845
H 1.478 1.257 1.285
H 2.870 1.352 0.201
H 1.770 2.736 0.349
H 2.284 1.670 -2.121
H -0.688 2.315 -0.029
H -1.001 1.455 -1.556
H -2.723 -0.707 0.840
H -2.894 0.140 -0.709
H -2.789 1.057 0.810

Frequencies (harmonic, cm-1): 33, 68, 115, 128, 162, 213, 253, 270, 280, 291, 323, 338, 373, 433, 466, 480, 535, 567, 593, 624, 779, 810, 898, 948, 959, 980, 986, 1008, 1027, 1042, 1079, 1124, 1145, 1149, 1169, 1229, 1238, 1274, 1279, 1286, 1302, 1330, 1360, 1368, 1397, 1408, 1416, 1459, 1465, 1476, 1492, 1498, 1500, 1504, 1511, 1520, 1768, 2957, 2960, 2968, 3027, 3052, 3059, 3076, 3089, 3105, 3121, 3122, 3126, 3130, 3164, 3832
Zero-point energy: 595.2 kJ/mol
Entropy at 298.15 K (vibrations below 60 cm^-1 counted as 60): 446.8 J/(mol K)
Rotational constants (GHz): 1.729, 0.778, 0.695